**Calculated reaction enthalpies from bond strengths (gas phase, 298.15 K, bond dissociation enthalpies in kJ/mol, from a machine-learned potential, ±2 kJ/mol)**

CCN1CCOC(F)C1 + water (O) → ethanol (CCO) + FC1CNCCO1
Broken: C-N in CCN1CCOC(F)C1 337, O-H in water (O) 496
Formed: C-O in ethanol (CCO) 393, N-H in FC1CNCCO1 393
ΔH = 833 - 786 = 47 kJ/mol